Conformers (calculated, gas phase, atoms numbered as in the SMILES, hydrogens last, machine-learned potential, ±0.4 kJ/mol)

C=C[C@H]1C(=O)N[C@@H]1CC(=O)O:

| conformer | shape | ΔE (kJ/mol) |
| --- | --- | --- |
| 1 | C1-C2-C3-C4 129°; N6-C7-C8-C9 65°; C7-C8-C9-O10 -7°; C8-C9-O11-H20 179° | 0.0 |
| 2 | C1-C2-C3-C4 129°; N6-C7-C8-C9 75°; C7-C8-C9-O10 134°; C8-C9-O11-H20 -179° | 7.5 |

C=C[C@H]1C(=O)N[C@H]1c1ccccc1:

| conformer | shape | ΔE (kJ/mol) |
| --- | --- | --- |
| 1 | C1-C2-C3-C4 18°; N6-C7-C8-C9 -155° | 0.0 |
| 2 | C1-C2-C3-C4 126°; N6-C7-C8-C9 16° | 0.7 |

C=C[C@H]1NC(=O)[C@H]1[C@H]1CO1:

| conformer | shape | ΔE (kJ/mol) |
| --- | --- | --- |
| 1 | C1-C2-C3-N4 131°; C5-C7-C8-C9 -34° | 0.0 |
| 2 | C1-C2-C3-N4 -9°; C5-C7-C8-C9 -39° | 6.9 |
| 3 | C1-C2-C3-N4 134°; C5-C7-C8-C9 -173° | 13.9 |

C=C[C@H]1NC(=O)[C@H]1[C@@H]1CO1:

| conformer | shape | ΔE (kJ/mol) |
| --- | --- | --- |
| 1 | C1-C2-C3-N4 0°; C5-C7-C8-C9 -104° | 0.0 |
| 2 | C1-C2-C3-N4 134°; C5-C7-C8-C9 -105° | 3.1 |
| 3 | C1-C2-C3-N4 132°; C5-C7-C8-C9 -1° | 7.5 |

C=C[C@H]1NC(=O)[C@@H]1[C@H]1CO1:

| conformer | shape | ΔE (kJ/mol) |
| --- | --- | --- |
| 1 | C1-C2-C3-N4 -1°; C5-C7-C8-C9 105° | 0.0 |
| 2 | C1-C2-C3-N4 132°; C5-C7-C8-C9 105° | 0.1 |

C=C[C@H]1NC(=O)[C@H]1COC:

| conformer | shape | ΔE (kJ/mol) |
| --- | --- | --- |
| 1 | C1-C2-C3-N4 -1°; C5-C7-C8-O9 174°; C7-C8-O9-C10 -178° | 0.0 |
| 2 | C1-C2-C3-N4 134°; C5-C7-C8-O9 43°; C7-C8-O9-C10 -174° | 4.0 |
| 3 | C1-C2-C3-N4 131°; C5-C7-C8-O9 41°; C7-C8-O9-C10 -103° | 5.6 |